Computed conformers (isolated molecules, atoms numbered as in the SMILES, hydrogens last, ±0.004 eV)

CC(C)[C@H]1CN[C@H]2CC[C@@]21NS(=O)(=O)c1ccccc1:

| conformer | shape | energy above the lowest (eV) |
| --- | --- | --- |
| 1 | C1-C2-C4-C5 175°; C9-C10-N11-S12 -54°; C10-N11-S12-O13 -156°; N11-S12-C15-C16 -112° | 0.000 |
| 2 | C1-C2-C4-C5 60°; C9-C10-N11-S12 -59°; C10-N11-S12-O13 16°; N11-S12-C15-C16 117° | 0.042 |
| 3 | C1-C2-C4-C5 56°; C9-C10-N11-S12 -31°; C10-N11-S12-O13 41°; N11-S12-C15-C16 108° | 0.100 |
| 4 | C1-C2-C4-C5 57°; C9-C10-N11-S12 -36°; C10-N11-S12-O13 167°; N11-S12-C15-C16 -73° | 0.101 |

CC(C)[C@H]1CN[C@@H]2CC[C@@]21NS(=O)(=O)c1ccccc1:

| conformer | shape | energy above the lowest (eV) |
| --- | --- | --- |
| 1 | C1-C2-C4-C5 57°; C9-C10-N11-S12 83°; C10-N11-S12-O13 53°; N11-S12-C15-C16 105° | 0.000 |
| 2 | C1-C2-C4-C5 -52°; C9-C10-N11-S12 65°; C10-N11-S12-O13 -151°; N11-S12-C15-C16 -112° | 0.039 |
| 3 | C1-C2-C4-C5 -52°; C9-C10-N11-S12 -63°; C10-N11-S12-O13 -148°; N11-S12-C15-C16 -121° | 0.040 |
| 4 | C1-C2-C4-C5 -179°; C9-C10-N11-S12 36°; C10-N11-S12-O13 -58°; N11-S12-C15-C16 76° | 0.047 |
| 5 | C1-C2-C4-C5 -52°; C9-C10-N11-S12 46°; C10-N11-S12-O13 21°; N11-S12-C15-C16 -54° | 0.082 |

CC(C)[C@H]1CN[C@H]2NCOC[C@H]21:

| conformer | shape | energy above the lowest (eV) |
| --- | --- | --- |
| 1 | C1-C2-C4-C5 -180° | 0.000 |
| 2 | C1-C2-C4-C5 174° | 0.104 |
| 3 | C1-C2-C4-C5 59° | 0.124 |
| 4 | C1-C2-C4-C5 -180° | 0.165 |
| 5 | C1-C2-C4-C5 160°; N6 on C7 equatorial; C4 on C12 axial | 0.200 |

CC(C)[C@H]1CN[C@H]2NCOC[C@@H]21:

| conformer | shape | energy above the lowest (eV) |
| --- | --- | --- |
| 1 | C1-C2-C4-C5 66°; N6 on C7 equatorial; C4 on C12 equatorial | 0.000 |
| 2 | C1-C2-C4-C5 -64°; N6 on C7 equatorial; C4 on C12 equatorial | 0.042 |
| 3 | C1-C2-C4-C5 165°; N6 on C7 equatorial; C4 on C12 equatorial | 0.044 |
| 4 | C1-C2-C4-C5 -70° | 0.103 |
| 5 | C1-C2-C4-C5 -65°; N6 on C7 equatorial; C4 on C12 equatorial | 0.119 |